**Bonds broken and formed, calculated (isolated molecules, 298.15 K, bond dissociation enthalpies in kJ/mol, from a machine-learned potential, ±2 kJ/mol)**

COC1C(N)C1CCO + hydrogen chloride, Cl → NCl + COC1CC1CCO; broken N-C in COC1C(N)C1CCO 399, Cl-H in hydrogen chloride, Cl 431; formed N-Cl in NCl 256, C-H in COC1CC1CCO 455; ΔH 830 - 711 = 119 kJ/mol

CCC(CCN)CCN + hydrogen chloride, Cl → chloroethane, CCCl + NCCCCCN; broken C-C in CCC(CCN)CCN 356, Cl-H in hydrogen chloride, Cl 431; formed C-Cl in chloroethane, CCCl 354, C-H in NCCCCCN 412; ΔH 787 - 766 = 21 kJ/mol

C=C(Cl)C=CC#CC + chlorine, ClCl → CC#CCl + C=C(Cl)C=CCl; broken C-C in C=C(Cl)C=CC#CC 586, Cl-Cl in chlorine, ClCl 242; formed C-Cl in CC#CCl 459, C-Cl in C=C(Cl)C=CCl 401; ΔH 828 - 860 = -32 kJ/mol

CC1CCN(CN)CC1 + bromine, BrBr → NCN1CCC(Br)CC1 + bromomethane, CBr; broken C-C in CC1CCN(CN)CC1 375, Br-Br in bromine, BrBr 192; formed C-Br in NCN1CCC(Br)CC1 300, C-Br in bromomethane, CBr 294; ΔH 567 - 594 = -27 kJ/mol